Conformers, calculated (isolated molecules, atoms numbered as in the SMILES, hydrogens last, ±0.4 kJ/mol)

CC(=O)O[C@@H](O)/C=C\B(O)O

conformer  shape                                                                                                                                                        relative energy (kJ/mol)
1          C1-C2-O4-C5 176°; C2-O4-C5-O6 64°; O4-C5-O6-H16 -65°; O4-C5-C7-C8 177°; C7-C8-B9-O10 -155°; hydrogen bond O6-H···O3 2.04 Å; hydrogen bond O11-H···O6 1.86 Å  0.00
2          C1-C2-O4-C5 176°; C2-O4-C5-O6 68°; O4-C5-O6-H16 -72°; O4-C5-C7-C8 96°; C7-C8-B9-O10 170°; hydrogen bond O6-H···O3 2.17 Å                                     9.98
3          C1-C2-O4-C5 176°; C2-O4-C5-O6 67°; O4-C5-O6-H16 -72°; O4-C5-C7-C8 98°; C7-C8-B9-O10 176°; hydrogen bond O6-H···O3 2.16 Å                                     10.01

CC(=O)O[C@@H](O)/C=C/C(C)C

conformer  shape                                                                                                                      relative energy (kJ/mol)
1          C1-C2-O4-C5 179°; C2-O4-C5-O6 65°; O4-C5-O6-H16 -70°; O4-C5-C7-C8 116°; C7-C8-C9-C10 121°; hydrogen bond O6-H···O3 2.13 Å  0.00
2          C1-C2-O4-C5 179°; C2-O4-C5-O6 65°; O4-C5-O6-H16 -70°; O4-C5-C7-C8 114°; C7-C8-C9-C10 -2°; hydrogen bond O6-H···O3 2.12 Å   0.76
3          C1-C2-O4-C5 179°; C2-O4-C5-O6 66°; O4-C5-O6-H16 -70°; O4-C5-C7-C8 117°; C7-C8-C9-C10 3°; hydrogen bond O6-H···O3 2.13 Å    0.77
4          C1-C2-O4-C5 178°; C2-O4-C5-O6 66°; O4-C5-O6-H16 -71°; O4-C5-C7-C8 6°; C7-C8-C9-C10 -120°; hydrogen bond O6-H···O3 2.16 Å   2.42
5          C1-C2-O4-C5 178°; C2-O4-C5-O6 66°; O4-C5-O6-H16 -71°; O4-C5-C7-C8 3°; C7-C8-C9-C10 -5°; hydrogen bond O6-H···O3 2.15 Å     3.48

CC(=O)O[C@@H](O)/C=C\C(C)C

conformer  shape                                                                                                                       relative energy (kJ/mol)
1          C1-C2-O4-C5 179°; C2-O4-C5-O6 66°; O4-C5-O6-H16 -70°; O4-C5-C7-C8 114°; C7-C8-C9-C10 115°; hydrogen bond O6-H···O3 2.14 Å   0.00
2          C1-C2-O4-C5 179°; C2-O4-C5-O6 66°; O4-C5-O6-H16 -70°; O4-C5-C7-C8 167°; C7-C8-C9-C10 105°; hydrogen bond O6-H···O3 2.15 Å   0.94
3          C1-C2-O4-C5 178°; C2-O4-C5-O6 66°; O4-C5-O6-H16 -70°; O4-C5-C7-C8 -61°; C7-C8-C9-C10 116°; hydrogen bond O6-H···O3 2.14 Å   4.43
4          C1-C2-O4-C5 178°; C2-O4-C5-O6 66°; O4-C5-O6-H16 -70°; O4-C5-C7-C8 -63°; C7-C8-C9-C10 -118°; hydrogen bond O6-H···O3 2.13 Å  4.44
5          C1-C2-O4-C5 -179°; C2-O4-C5-O6 -57°; O4-C5-O6-H16 68°; O4-C5-C7-C8 112°; C7-C8-C9-C10 115°; hydrogen bond O6-H···O3 2.07 Å  7.40